# Bonds broken and formed (calculated, gas phase, 298.15 K, bond dissociation enthalpies in kJ/mol, ±2 kJ/mol)

C=CC(NC=CC(C)=O)C(F)F + hydrogen sulfide, S -> C=CS + CC(=O)C=CNCC(F)F
Broken: C-C in C=CC(NC=CC(C)=O)C(F)F 380.9, S-H in hydrogen sulfide, S 380.5
Formed: C-S in C=CS 360.7, C-H in CC(=O)C=CNCC(F)F 382.5
ΔH = 761.4 - 743.2 = 18.2 kJ/mol

C=CC(NC=CCC(C)=O)C(=O)O + hydrogen, [H][H] -> acetone, CC(C)=O + C=CNC(C=C)C(=O)O
Broken: C-C in C=CC(NC=CCC(C)=O)C(=O)O 402.5, H-H in hydrogen, [H][H] 435.4
Formed: C-H in acetone, CC(C)=O 403.2, C-H in C=CNC(C=C)C(=O)O 473.3
ΔH = 837.9 - 876.5 = -38.6 kJ/mol

C=CC(NC=CCC(C)=O)C(C)=O + hydrogen sulfide, S -> methanethiol, CS + C=CC(C=O)NC=CCC(C)=O
Broken: C-C in C=CC(NC=CCC(C)=O)C(C)=O 352.4, S-H in hydrogen sulfide, S 380.5
Formed: C-S in methanethiol, CS 311.1, C-H in C=CC(C=O)NC=CCC(C)=O 370.5
ΔH = 732.9 - 681.6 = 51.3 kJ/mol